A relaxed molecule, calculated positions (pm). Atoms in the order of the SMILES, hydrogens last

atom x y z
C1 -104.0 -24.4 221.4
C2 -120.7 40.9 105.8
C3 -30.8 25.0 -6.0
C4 -25.2 75.3 -131.0
C5 93.5 -7.9 -169.3
Cl6 240.1 82.4 -217.5
C7 92.9 -61.2 -23.2
H8 -20.7 -92.2 235.1
H9 -172.4 -11.8 303.9
H10 -204.3 108.8 93.0
H11 -84.3 146.4 -186.7
H12 77.5 -82.9 -246.2
H13 179.8 -29.4 34.0
H14 79.0 -168.9 -13.1

Bonds of each atom but hydrogen, with their lengths:
C1: C2 133.8, H8 108.3, H9 107.9
C2: C1 133.8, C3 144.3, H10 108.5
C3: C2 144.3, C4 134.9, C7 151.7
C4: C3 134.9, C5 149.9, H11 107.9
C5: C4 149.9, Cl6 178.8, C7 155.5, H12 108.6
Cl6: C5 178.8
C7: C3 151.7, C5 155.5, H13 108.8, H14 109.1

Double bonds: C1=C2, C3=C4

SMILES: C=CC1=C[C@@H](Cl)C1